Distorted molecules: calculated positions (Å) and forces (eV/Å, ±0.009); atoms in the order of the SMILES, hydrogens last

C[C@H](C=O)[N+](=O)[O-]

Energy above the relaxed shape: 0.228 eV

Positions:
C1 0.348 -0.038 -1.317
C2 0.006 0.406 0.130
C3 0.970 -0.243 1.122
O4 2.109 -0.300 0.978
N5 -1.403 0.004 0.473
O6 -2.232 0.887 0.507
O7 -1.613 -1.179 0.653
H8 1.390 0.181 -1.515
H9 -0.279 0.493 -2.021
H10 0.189 -1.108 -1.361
H11 0.081 1.450 0.240
H12 0.482 -0.585 2.097

Forces:
C1 -0.444 0.233 1.026
C2 0.497 -1.721 -0.917
C3 -5.327 0.109 2.217
O4 4.819 -0.235 -1.053
N5 0.781 0.393 -0.418
O6 -0.467 0.412 0.108
O7 0.044 -0.505 0.116
H8 0.114 0.042 0.067
H9 -0.096 -0.059 -0.154
H10 -0.033 -0.142 -0.292
H11 -0.144 1.321 0.156
H12 0.256 0.152 -0.859

CC(C)CC(=O)OP(=O)(O)O

Energy above the relaxed shape: 5.222 eV

Positions:
C1 -2.095 -1.990 -0.817
C2 -1.090 -0.836 -0.206
C3 -1.883 0.631 -0.098
C4 0.063 -0.842 -1.102
C5 1.079 0.229 -0.547
O6 1.405 1.254 -1.287
O7 1.548 -0.183 0.667
P8 2.468 0.934 1.548
O9 2.942 0.373 2.777
O10 3.299 1.446 0.433
O11 1.286 2.201 1.814
H12 -2.995 -1.954 -0.181
H13 -1.594 -3.018 -0.841
H14 -2.381 -1.678 -1.810
H15 -0.774 -1.054 0.734
H16 -2.017 0.785 -1.331
H17 -1.119 1.303 0.084
H18 -2.808 0.582 0.420
H19 -0.061 -0.582 -2.054
H20 0.773 -1.724 -1.013
H21 3.122 1.817 -0.197
H22 1.046 2.099 2.848

Forces:
C1 1.232 0.840 1.903
C2 -4.678 -0.229 -2.371
C3 1.418 -3.835 -6.095
C4 4.868 0.692 4.265
C5 -0.036 2.107 -4.267
O6 -0.891 -4.068 4.126
O7 0.507 1.959 0.202
P8 -6.035 1.242 0.340
O9 0.863 -0.283 0.199
O10 8.484 -10.280 18.823
O11 1.725 -2.920 2.860
H12 0.274 -0.553 -0.325
H13 -0.793 1.479 0.148
H14 0.018 -0.035 -0.327
H15 0.666 -1.068 2.742
H16 -0.432 0.018 3.171
H17 0.838 1.814 1.290
H18 -0.358 0.249 0.517
H19 -0.957 0.832 -3.893
H20 -1.523 0.317 -0.215
H21 -6.039 11.385 -19.538
H22 0.847 0.340 -3.555

C[Si](C)(C)NC(=S)Nc1ccncc1

Energy above the relaxed shape: 0.924 eV

Positions:
C1 -0.716 -3.218 -0.815
Si2 0.351 -2.222 0.312
C3 2.030 -2.795 0.365
C4 -0.437 -2.098 1.993
N5 0.245 -0.457 -0.170
C6 0.665 0.068 -1.355
S7 1.366 -0.811 -2.563
N8 0.558 1.384 -1.528
C9 -0.138 2.351 -0.741
C10 -1.323 2.115 -0.096
C11 -1.911 3.092 0.756
N12 -1.368 4.351 0.830
C13 -0.284 4.587 0.160
C14 0.451 3.680 -0.588
H15 -0.390 -3.180 -1.819
H16 -1.773 -2.862 -0.835
H17 -0.769 -4.297 -0.519
H18 2.674 -2.193 1.015
H19 2.551 -2.854 -0.550
H20 2.081 -3.821 0.819
H21 -0.452 -3.134 2.424
H22 -1.412 -1.698 1.985
H23 0.193 -1.438 2.664
H24 -0.016 0.206 0.486
H25 1.048 1.740 -2.321
H26 -1.815 1.116 -0.155
H27 -2.794 2.907 1.180
H28 0.185 5.594 0.284
H29 1.337 3.869 -1.114

Forces:
C1 -1.464 -0.836 0.825
Si2 -1.862 1.890 -0.487
C3 1.698 -1.336 1.863
C4 2.180 -0.756 1.039
N5 0.868 -2.043 -1.836
C6 -0.018 -1.427 0.935
S7 0.255 -0.582 -0.419
N8 -1.077 2.478 0.746
C9 2.054 1.623 -0.198
C10 -1.740 -0.996 1.453
C11 4.942 1.549 -3.552
N12 -2.609 -1.712 1.251
C13 2.874 1.458 -0.583
C14 -2.556 -2.966 -0.123
H15 0.552 0.035 -1.084
H16 0.706 -0.103 0.217
H17 0.171 0.817 -0.096
H18 -0.239 0.116 0.030
H19 0.265 -0.018 -1.264
H20 -0.222 0.702 -0.359
H21 -0.098 0.959 -0.112
H22 -1.236 0.346 -0.116
H23 -0.626 -0.819 -0.588
H24 -0.600 1.230 1.502
H25 0.184 0.049 -0.386
H26 0.413 0.966 -0.106
H27 -3.190 -0.507 1.930
H28 -0.706 -0.740 -0.121
H29 1.080 0.622 -0.362

CP(C)CCCCl

Energy above the relaxed shape: 1.979 eV

Positions:
C1 -1.642 -0.523 2.010
P2 -0.684 -1.186 0.593
C3 1.040 -1.547 1.332
C4 -0.300 0.390 -0.395
C5 0.499 0.144 -1.644
C6 0.605 1.417 -2.409
Cl7 1.538 2.767 -1.474
H8 -2.546 -0.206 1.632
H9 -1.106 0.332 2.563
H10 -1.789 -1.406 2.767
H11 1.198 -0.625 1.910
H12 1.553 -1.787 0.530
H13 0.924 -2.319 2.118
H14 -1.485 0.754 -0.620
H15 0.066 1.092 0.387
H16 0.020 -0.564 -2.254
H17 1.366 -0.181 -1.265
H18 -0.300 1.914 -2.574
H19 1.124 1.449 -3.235

Forces:
C1 3.026 -1.043 2.626
P2 0.525 -0.602 -0.604
C3 -5.074 1.763 4.591
C4 -4.566 0.002 1.835
C5 -2.596 2.728 0.536
C6 -0.290 1.423 4.247
Cl7 -0.431 -0.863 -0.212
H8 -2.116 0.711 -0.539
H9 -0.806 -1.145 -0.752
H10 0.131 1.701 -1.409
H11 1.026 -0.119 -0.628
H12 3.276 -1.000 -3.257
H13 0.225 0.011 -0.876
H14 3.137 -0.698 0.312
H15 0.275 -0.060 -1.092
H16 -0.548 -1.171 -0.745
H17 3.703 -1.340 0.466
H18 -1.599 0.287 -0.124
H19 2.699 -0.587 -4.373

O=C=CCB(O)O

Energy above the relaxed shape: 0.320 eV

Positions:
O1 3.188 0.047 0.991
C2 2.063 0.035 1.047
C3 0.725 0.082 1.034
C4 -0.058 0.678 -0.033
B5 -1.041 -0.391 -0.756
O6 -0.799 -1.668 -0.631
O7 -2.089 -0.039 -1.566
H8 0.300 -0.334 2.002
H9 -0.647 1.542 0.338
H10 0.588 1.081 -0.800
H11 -0.044 -1.897 -0.072
H12 -2.233 0.937 -1.614

Forces:
O1 4.057 -0.174 -0.014
C2 -4.998 0.429 -0.292
C3 1.704 -1.469 3.027
C4 -2.031 0.580 -0.999
B5 0.161 2.441 -0.100
O6 0.424 -2.579 0.281
O7 -0.131 1.502 0.096
H8 0.321 0.606 -1.456
H9 0.274 -0.321 -0.146
H10 0.261 0.165 -0.298
H11 -0.318 0.336 -0.209
H12 0.278 -1.516 0.110

C=C(C)[C@H]1C[C@H]1/C=C\c1ccc([N+](=O)[O-])cc1

Energy above the relaxed shape: 11.562 eV

Positions:
C1 -1.121 2.731 2.958
C2 -1.085 2.544 1.926
C3 -2.408 1.892 1.063
C4 0.174 2.360 1.167
C5 1.636 2.153 1.764
C6 1.049 1.037 1.002
C7 0.446 -0.206 1.695
C8 0.223 -1.259 1.044
C9 0.266 -1.764 -0.335
C10 -0.030 -0.874 -1.359
C11 -0.083 -1.219 -2.719
C12 0.407 -2.353 -3.001
N13 0.606 -2.904 -4.560
O14 0.280 -2.129 -5.252
O15 1.077 -4.051 -4.565
C16 0.912 -3.382 -2.043
C17 0.819 -2.919 -0.620
H18 -2.248 2.878 3.684
H19 -0.263 3.198 3.549
H20 -2.457 2.705 0.223
H21 -3.335 2.186 1.800
H22 -2.249 1.038 0.753
H23 0.205 3.008 0.232
H24 2.296 2.753 1.356
H25 1.515 1.969 2.784
H26 1.391 0.837 0.030
H27 0.217 0.027 2.601
H28 -0.025 -2.128 1.715
H29 -0.471 0.154 -1.051
H30 -0.353 -0.624 -3.401
H31 1.420 -4.331 -2.310
H32 1.128 -3.604 0.026

Forces:
C1 -3.756 9.850 39.323
C2 -0.236 -10.893 -36.537
C3 -1.315 13.656 4.598
C4 2.729 0.686 -2.593
C5 -5.561 -2.131 0.794
C6 -2.806 -0.242 0.663
C7 3.608 6.015 -4.774
C8 -1.740 -7.225 -0.031
C9 0.154 5.143 0.642
C10 -2.550 2.650 0.246
C11 0.642 0.676 6.506
C12 4.496 -10.714 -0.899
N13 2.732 -6.612 13.288
O14 -3.042 7.132 -10.382
O15 -0.441 1.042 -2.175
C16 -0.927 3.620 1.748
C17 0.318 -3.290 -7.227
H18 3.310 -0.743 -2.145
H19 -1.086 -1.036 -0.497
H20 -0.242 -1.871 1.029
H21 2.122 -1.488 -1.978
H22 1.252 -8.441 -2.722
H23 0.038 -0.992 1.120
H24 3.456 2.520 -1.455
H25 0.762 0.257 1.641
H26 0.430 -0.018 -1.098
H27 -1.293 0.270 5.822
H28 -0.296 0.730 -0.520
H29 0.897 -1.845 -0.606
H30 -2.203 4.734 -4.962
H31 -0.710 1.031 0.052
H32 1.259 -2.474 3.129